Conformers, calculated (isolated molecules, atoms numbered as in the SMILES, hydrogens last, machine-learned potential, ±0.004 eV):

N#C[C@H]1CCO[C@H](C(=O)Nc2ncn[nH]2)CC1:

conformer	shape	ΔE (eV)
1	O6-C7-C8-O9 -174°; C7-C8-N10-C11 180°; C8-N10-C11-N12 180°; hydrogen bond N15-H···O9 2.12 Å	0.000
2	O6-C7-C8-O9 -179°; C7-C8-N10-C11 -179°; C8-N10-C11-N12 179°; hydrogen bond N15-H···O9 2.13 Å	0.010
3	O6-C7-C8-O9 -166°; C7-C8-N10-C11 179°; C8-N10-C11-N12 179°; hydrogen bond N15-H···O9 2.13 Å	0.032
4	O6-C7-C8-O9 -180°; C7-C8-N10-C11 179°; C8-N10-C11-N12 -180°; hydrogen bond N15-H···O9 2.12 Å	0.061
5	O6-C7-C8-O9 -174°; C7-C8-N10-C11 179°; C8-N10-C11-N12 180°; hydrogen bond N15-H···O9 2.12 Å	0.136

N#C[C@H]1CCO[C@@H](C(=O)Nc2ncn[nH]2)CC1:

conformer	shape	ΔE (eV)
1	O6-C7-C8-O9 168°; C7-C8-N10-C11 -179°; C8-N10-C11-N12 -180°; hydrogen bond N15-H···O9 2.13 Å	0.000
2	O6-C7-C8-O9 179°; C7-C8-N10-C11 180°; C8-N10-C11-N12 180°; hydrogen bond N15-H···O9 2.12 Å	0.007
3	O6-C7-C8-O9 -180°; C7-C8-N10-C11 179°; C8-N10-C11-N12 -180°; hydrogen bond N15-H···O9 2.13 Å	0.047
4	O6-C7-C8-O9 -175°; C7-C8-N10-C11 -179°; C8-N10-C11-N12 179°; hydrogen bond N15-H···O9 2.12 Å	0.049
5	O6-C7-C8-O9 -178°; C7-C8-N10-C11 -179°; C8-N10-C11-N12 180°; hydrogen bond N15-H···O9 2.12 Å	0.067

N#C[C@H]1CCO[C@H]1N(C(=O)OCCN)C(=O)[C@H]1CNCN1:

conformer	shape	ΔE (eV)
1	O6-C7-N8-C9 48°; C7-N8-C9-O10 -163°; N8-C9-O11-C12 -172°; C9-O11-C12-C13 77°; O11-C12-C13-N14 54°; hydrogen bond N14-H···O6 2.30 Å; hydrogen bond N21-H···O16 2.10 Å	0.000
2	O6-C7-N8-C9 -121°; C7-N8-C9-O10 -15°; N8-C9-O11-C12 178°; C9-O11-C12-C13 105°; O11-C12-C13-N14 -62°; hydrogen bond N21-H···O16 2.08 Å	0.184
3	O6-C7-N8-C9 58°; C7-N8-C9-O10 -14°; N8-C9-O11-C12 -175°; C9-O11-C12-C13 172°; O11-C12-C13-N14 -178°; hydrogen bond N21-H···O16 2.12 Å	0.217
4	O6-C7-N8-C9 24°; C7-N8-C9-O10 -143°; N8-C9-O11-C12 169°; C9-O11-C12-C13 -107°; O11-C12-C13-N14 56°; hydrogen bond N14-H···N1 2.27 Å; hydrogen bond N19-H···O10 2.26 Å	0.253
5	O6-C7-N8-C9 -140°; C7-N8-C9-O10 173°; N8-C9-O11-C12 -179°; C9-O11-C12-C13 -83°; O11-C12-C13-N14 -178°	0.313

N#C[C@H]1CCO[C@H]1N(C(=O)OCCN)C(=O)[C@@H]1CNCN1:

conformer	shape	ΔE (eV)
1	O6-C7-N8-C9 -113°; C7-N8-C9-O10 167°; N8-C9-O11-C12 179°; C9-O11-C12-C13 174°; O11-C12-C13-N14 -64°; hydrogen bond N21-H···O16 2.08 Å	0.000
2	O6-C7-N8-C9 -129°; C7-N8-C9-O10 -1°; N8-C9-O11-C12 178°; C9-O11-C12-C13 83°; O11-C12-C13-N14 -180°; hydrogen bond N21-H···O16 2.07 Å	0.038
3	O6-C7-N8-C9 -111°; C7-N8-C9-O10 -172°; N8-C9-O11-C12 -179°; C9-O11-C12-C13 180°; O11-C12-C13-N14 -179°; hydrogen bond N21-H···O16 2.08 Å	0.039
4	O6-C7-N8-C9 -153°; C7-N8-C9-O10 -164°; N8-C9-O11-C12 178°; C9-O11-C12-C13 -109°; O11-C12-C13-N14 67°	0.095
5	O6-C7-N8-C9 47°; C7-N8-C9-O10 25°; N8-C9-O11-C12 -177°; C9-O11-C12-C13 -85°; O11-C12-C13-N14 -59°; hydrogen bond N21-H···O16 2.08 Å	0.153

N#C[C@H]1CCO[C@@H]1N(C(=O)OCCN)C(=O)[C@@H]1CNCN1:

conformer	shape	ΔE (eV)
1	O6-C7-N8-C9 -68°; C7-N8-C9-O10 10°; N8-C9-O11-C12 -176°; C9-O11-C12-C13 171°; O11-C12-C13-N14 -65°; hydrogen bond N21-H···O16 2.10 Å	0.000
2	O6-C7-N8-C9 121°; C7-N8-C9-O10 174°; N8-C9-O11-C12 172°; C9-O11-C12-C13 -89°; O11-C12-C13-N14 -64°	0.014
3	O6-C7-N8-C9 -51°; C7-N8-C9-O10 154°; N8-C9-O11-C12 175°; C9-O11-C12-C13 89°; O11-C12-C13-N14 61°	0.066
4	O6-C7-N8-C9 -57°; C7-N8-C9-O10 -26°; N8-C9-O11-C12 177°; C9-O11-C12-C13 -179°; O11-C12-C13-N14 -66°	0.077
5	O6-C7-N8-C9 -56°; C7-N8-C9-O10 -32°; N8-C9-O11-C12 -179°; C9-O11-C12-C13 87°; O11-C12-C13-N14 63°; hydrogen bond N21-H···O16 2.25 Å	0.077

N#C[C@H]1CCO[C@H]2CCCCC[C@H]12:

conformer	shape	ΔE (eV)
1	C2 on C3 equatorial; C8 on C7 equatorial; C12 on C13 equatorial	0.000
2	C2 on C3 equatorial; C8 on C7 equatorial; C12 on C13 equatorial	0.029
3	differs in other angles	0.213